## Computed geometry of CC[C@H]1CC[C@H]2[C@@H]3CCCC[C@@H]3O[C@@H](/C(=N/O)OC)[C@@H]2S1, C16H27NO3S (gas phase, Å, at the energy minimum)

Rotational constants (GHz): 0.328, 0.239, 0.160

48
C16H27NO3S
C -5.151 0.489 0.775
C -4.188 -0.277 1.671
C -2.734 0.145 1.511
C -1.809 -0.625 2.442
C -0.381 -0.066 2.468
C 0.057 0.536 1.132
C 1.586 0.734 1.051
C 1.968 2.154 0.634
C 3.480 2.322 0.538
C 4.075 1.312 -0.437
C 3.702 -0.111 -0.038
C 2.200 -0.285 0.095
O 1.663 -0.132 -1.219
C 0.249 0.013 -1.318
C -0.201 -0.875 -2.442
N -0.715 -0.304 -3.463
O -1.190 -1.227 -4.413
O -0.035 -2.184 -2.191
C 0.435 -3.031 -3.247
C -0.449 -0.342 -0.010
S -2.243 -0.130 -0.232
H -5.058 1.564 0.938
H -6.181 0.205 0.979
H -4.952 0.294 -0.278
H -4.265 -1.349 1.477
H -4.460 -0.120 2.719
H -2.657 1.216 1.718
H -2.230 -0.607 3.450
H -1.804 -1.669 2.122
H 0.313 -0.867 2.738
H -0.288 0.700 3.241
H -0.416 1.515 1.012
H 2.016 0.545 2.041
H 1.516 2.378 -0.336
H 1.547 2.862 1.352
H 3.922 2.173 1.529
H 3.727 3.339 0.230
H 3.695 1.510 -1.441
H 5.161 1.413 -0.476
H 4.155 -0.356 0.927
H 4.076 -0.831 -0.767
H 1.987 -1.299 0.455
H 0.001 1.043 -1.588
H -1.563 -0.643 -5.076
H -0.390 -3.392 -3.852
H 0.937 -3.856 -2.752
H 1.141 -2.491 -3.875
H -0.249 -1.394 0.205